## Conformers (calculated, gas phase, atoms numbered as in the SMILES, hydrogens last, ±0.4 kJ/mol)

### NC(=O)[C@@H]1CCCS1

conformer: shape, relative energy (kJ/mol)
1: H9-N1-C2-O3 -179°; N1-C2-C4-C5 121°, 0.0
2: H9-N1-C2-O3 -173°; N1-C2-C4-C5 97°, 2.6
3: H9-N1-C2-O3 13°; N1-C2-C4-C5 -167°, 9.3

### NC(=O)[C@@H]1CCCS[C@@H](CO)C1

1: H13-N1-C2-O3 2°; N1-C2-C4-C5 -105°; S8-C9-C10-O11 -65°; C9-C10-O11-H25 52°, 0.0
2: H13-N1-C2-O3 -2°; N1-C2-C4-C5 -146°; S8-C9-C10-O11 -64°; C9-C10-O11-H25 51°, 0.0
3: H13-N1-C2-O3 9°; N1-C2-C4-C5 166°; S8-C9-C10-O11 -169°; C9-C10-O11-H25 -175°; hydrogen bond N1-H···O11 2.13 Å, 8.8
4: H13-N1-C2-O3 -5°; N1-C2-C4-C5 -146°; S8-C9-C10-O11 -177°; C9-C10-O11-H25 -70°, 10.2
5: H13-N1-C2-O3 177°; N1-C2-C4-C5 -153°; S8-C9-C10-O11 180°; C9-C10-O11-H25 177°, 10.5

### NC(=O)[C@@H]1CCCc2c(Cl)cccc21

1: H15-N1-C2-O3 -177°; N1-C2-C4-C5 125°, 0.0
2: H15-N1-C2-O3 1°; N1-C2-C4-C5 -96°, 10.3
3: H15-N1-C2-O3 -174°; N1-C2-C4-C5 -92°, 10.4

### NC(=O)[C@@H]1CCCc2ccccc2CC1

1: H16-N1-C2-O3 178°; N1-C2-C4-C5 -146°, 0.0
2: H16-N1-C2-O3 172°; N1-C2-C4-C5 44°, 7.8
3: H16-N1-C2-O3 0°; N1-C2-C4-C5 -132°, 17.2
4: H16-N1-C2-O3 5°; N1-C2-C4-C5 -62°, 26.6

### NC(=O)[C@@H]1CCCc2cccnc2OC1

1: H16-N1-C2-O3 -2°; N1-C2-C4-C5 -149°, 0.0
2: H16-N1-C2-O3 171°; N1-C2-C4-C5 52°, 3.4
3: H16-N1-C2-O3 8°; N1-C2-C4-C5 112°, 9.5
4: H16-N1-C2-O3 -178°; N1-C2-C4-C5 -97°, 13.7
5: H16-N1-C2-O3 -6°; N1-C2-C4-C5 -165°, 16.1

### NC(=O)[C@@H]1CCN[C@@H](CC[C@@H](O)CO)CC1

1: H17-N1-C2-O3 -4°; N1-C2-C4-C5 -135°; N7-C8-C9-C10 74°; C8-C9-C10-C11 -65°; C9-C10-C11-O12 72°; hydrogen bond O12-H···N7 1.81 Å; hydrogen bond O14-H···O12 2.23 Å, 0.0
2: H17-N1-C2-O3 -171°; N1-C2-C4-C5 103°; N7-C8-C9-C10 -76°; C8-C9-C10-C11 75°; C9-C10-C11-O12 -69°; hydrogen bond O12-H···N7 1.81 Å; hydrogen bond O14-H···O12 2.19 Å, 21.4
3: H17-N1-C2-O3 -173°; N1-C2-C4-C5 176°; N7-C8-C9-C10 -70°; C8-C9-C10-C11 -178°; C9-C10-C11-O12 62°; hydrogen bond O14-H···O12 2.26 Å, 23.8
4: H17-N1-C2-O3 8°; N1-C2-C4-C5 -31°; N7-C8-C9-C10 -71°; C8-C9-C10-C11 179°; C9-C10-C11-O12 61°; hydrogen bond O12-H···O14 2.25 Å, 24.5
5: H17-N1-C2-O3 -177°; N1-C2-C4-C5 171°; N7-C8-C9-C10 -75°; C8-C9-C10-C11 -93°; C9-C10-C11-O12 -67°; hydrogen bond O12-H···O14 2.23 Å, 25.4